Conformers, computed (gas phase, atoms numbered as in the SMILES, hydrogens last, machine-learned potential, ±0.4 kJ/mol):

**O=C(c1cnoc1)N1CCCC[C@H]2CCCN[C@@H]21**

{"conformer": "1", "shape": "O1-C2-C3-C4 -29°; O1-C2-N8-C9 164°; C12 on C13 equatorial; N8 on C18 equatorial; hydrogen bond N17-H···O1 2.07 Å", "delta_e_kj_per_mol": 0.00}
{"conformer": "2", "shape": "O1-C2-C3-C4 23°; O1-C2-N8-C9 -6°; C12 on C13 equatorial; N8 on C18 equatorial", "delta_e_kj_per_mol": 4.87}
{"conformer": "3", "shape": "O1-C2-C3-C4 153°; O1-C2-N8-C9 -3°", "delta_e_kj_per_mol": 6.10}
{"conformer": "4", "shape": "O1-C2-C3-C4 -159°; O1-C2-N8-C9 -8°; C12 on C13 equatorial; N8 on C18 equatorial", "delta_e_kj_per_mol": 7.61}
{"conformer": "5", "shape": "O1-C2-C3-C4 -133°; O1-C2-N8-C9 -167°", "delta_e_kj_per_mol": 12.82}

**[SiH3]C#CCC1CC1**

{"conformer": "1", "shape": "C3-C4-C5-C6 36°", "delta_e_kj_per_mol": 0.00}
{"conformer": "2", "shape": "C3-C4-C5-C6 -84°", "delta_e_kj_per_mol": 1.32}

**CCc1nsc(B(O)O/C=C(/F)NC(C)=O)n1**

{"conformer": "1", "shape": "C1-C2-C3-N4 -111°; S5-C6-B7-O8 179°; C6-B7-O8-H23 -4°; C6-B7-O9-C10 167°; B7-O9-C10-C11 -109°", "delta_e_kj_per_mol": 0.00}
{"conformer": "2", "shape": "C1-C2-C3-N4 -109°; S5-C6-B7-O8 180°; C6-B7-O8-H23 0°; C6-B7-O9-C10 179°; B7-O9-C10-C11 177°", "delta_e_kj_per_mol": 1.33}
{"conformer": "3", "shape": "C1-C2-C3-N4 118°; S5-C6-B7-O8 -23°; C6-B7-O8-H23 -3°; C6-B7-O9-C10 173°; B7-O9-C10-C11 -177°", "delta_e_kj_per_mol": 20.71}
{"conformer": "4", "shape": "C1-C2-C3-N4 -115°; S5-C6-B7-O8 6°; C6-B7-O8-H23 2°; C6-B7-O9-C10 -178°; B7-O9-C10-C11 180°", "delta_e_kj_per_mol": 24.35}

**Cc1cccc(C(=O)Cc2ccccc2)c1**

{"conformer": "1", "shape": "C5-C6-C7-O8 -176°; C6-C7-C9-C10 -76°; C7-C9-C10-C11 133°", "delta_e_kj_per_mol": 0.00}
{"conformer": "2", "shape": "C5-C6-C7-O8 3°; C6-C7-C9-C10 -74°; C7-C9-C10-C11 134°", "delta_e_kj_per_mol": 0.13}
{"conformer": "3", "shape": "C5-C6-C7-O8 -173°; C6-C7-C9-C10 -78°; C7-C9-C10-C11 -46°", "delta_e_kj_per_mol": 0.15}
{"conformer": "4", "shape": "C5-C6-C7-O8 6°; C6-C7-C9-C10 -77°; C7-C9-C10-C11 134°", "delta_e_kj_per_mol": 0.17}
{"conformer": "5", "shape": "C5-C6-C7-O8 -2°; C6-C7-C9-C10 -80°; C7-C9-C10-C11 120°", "delta_e_kj_per_mol": 1.01}

**COC(=O)[C@H]1CCN(OC(C)=O)C1**

{"conformer": "1", "shape": "C1-O2-C3-O4 -1°; O2-C3-C5-C6 149°; C7-N8-O9-C10 167°; N8-O9-C10-C11 -177°", "delta_e_kj_per_mol": 0.00}
{"conformer": "2", "shape": "C1-O2-C3-O4 1°; O2-C3-C5-C6 96°; C7-N8-O9-C10 -167°; N8-O9-C10-C11 177°", "delta_e_kj_per_mol": 2.75}
{"conformer": "3", "shape": "C1-O2-C3-O4 1°; O2-C3-C5-C6 101°; C7-N8-O9-C10 123°; N8-O9-C10-C11 0°", "delta_e_kj_per_mol": 4.00}
{"conformer": "4", "shape": "C1-O2-C3-O4 0°; O2-C3-C5-C6 159°; C7-N8-O9-C10 128°; N8-O9-C10-C11 0°", "delta_e_kj_per_mol": 4.48}
{"conformer": "5", "shape": "C1-O2-C3-O4 0°; O2-C3-C5-C6 162°; C7-N8-O9-C10 124°; N8-O9-C10-C11 0°", "delta_e_kj_per_mol": 4.52}

**O=S(=O)(Nc1coc(Br)n1)c1cnccn1**

{"conformer": "1", "shape": "O1-S2-N4-C5 -177°; S2-N4-C5-C6 -40°; O1-S2-C11-C12 -121°", "delta_e_kj_per_mol": 0.00}
{"conformer": "2", "shape": "O1-S2-N4-C5 -179°; S2-N4-C5-C6 54°; O1-S2-C11-C12 5°", "delta_e_kj_per_mol": 5.23}